Computed geometry and vibrations (isolated molecules, Å, at the energy minimum):

**C=C[C@H]1CC[C@H](Oc2ccccc2)C1, C13H16O**

Vibrational wavenumbers, cm⁻¹: 33, 52, 62, 90, 103, 166, 227, 247, 299, 333, 377, 421, 457, 480, 522, 561, 601, 622, 670, 704, 725, 764, 802, 821, 834, 877, 893, 899, 934, 937, 970, 977, 990, 995, 1006, 1015, 1020, 1038, 1049, 1099, 1106, 1110, 1158, 1170, 1195, 1204, 1242, 1246, 1275, 1286, 1302, 1323, 1327, 1331, 1344, 1345, 1359, 1377, 1392, 1467, 1479, 1484, 1491, 1509, 1532, 1634, 1652, 1694, 3033, 3037, 3051, 3054, 3066, 3102, 3118, 3121, 3126, 3146, 3182, 3189, 3204, 3211, 3220, 3237
Zero-point energy: 681 kJ/mol
Entropy at 298.15 K (vibrations below 60 cm^-1 counted as 60): 468.9 J/(mol K)
Rotational constants (GHz): 1.990, 0.314, 0.291

30
C=C[C@H]1CC[C@H](Oc2ccccc2)C1
H -1.6049 3.6197 2.6561
H 2.6044 3.0764 3.2010
H -1.3811 -2.5046 -0.3310
C -0.4529 -1.9345 -0.2348
H 1.1191 -1.2379 -1.5181
C -0.7007 3.0491 2.4958
H -0.6813 1.2126 -0.9538
H -0.7287 -3.4175 -2.6535
H -1.7326 -1.1035 -2.5562
C 0.1229 -1.6726 -1.6290
H -1.7177 1.5559 1.3451
H 0.2192 -2.4755 0.4279
C -0.7696 1.8711 1.7517
H -2.2766 0.4854 -0.9178
C 1.3228 -3.3490 -3.0512
C 1.6054 1.5724 2.0629
C 0.2064 -2.8885 -2.4885
C 0.5027 3.4929 3.0213
H 0.5452 4.4073 3.5943
H -1.5325 -0.5682 1.0814
H 2.4908 0.9794 1.8842
C 0.3893 1.1276 1.5386
C 1.6578 2.7445 2.7982
H -0.4092 -0.0288 -2.9798
C -0.7763 -0.5468 0.2948
C -0.8426 -0.6056 -2.1650
H 2.2694 -2.8449 -2.9070
H 1.3198 -4.2362 -3.6674
C -1.2106 0.2611 -0.9458
O 0.4419 -0.0411 0.8456

**C=C[C@H]1CC[C@H](SC)C1, C8H14S**

Vibrational wavenumbers, cm⁻¹: 12, 70, 90, 156, 168, 192, 250, 309, 334, 355, 443, 504, 594, 679, 738, 772, 833, 879, 933, 937, 951, 962, 974, 985, 996, 1021, 1024, 1090, 1109, 1127, 1162, 1226, 1252, 1281, 1293, 1306, 1322, 1329, 1338, 1344, 1358, 1365, 1466, 1476, 1492, 1492, 1494, 1507, 1693, 3029, 3031, 3042, 3044, 3046, 3056, 3102, 3103, 3108, 3126, 3127, 3143, 3145, 3234
Zero-point energy: 532 kJ/mol
Entropy at 298.15 K (vibrations below 60 cm^-1 counted as 60): 419.3 J/(mol K)
Rotational constants (GHz): 3.893, 0.638, 0.578

23
C=C[C@H]1CC[C@H](SC)C1
H -3.1432 -3.2505 1.5433
C -0.5689 -0.9587 0.1556
C -1.2925 0.3868 0.2049
C 3.1736 2.0401 -0.7111
H 2.1189 0.7058 -1.9267
H 1.2593 -0.7920 1.3320
H -3.3632 -1.5774 1.0103
C 0.9221 -0.6036 0.3122
H 3.9519 2.2201 -1.4384
H 3.2479 2.5569 0.2371
S -1.0500 -2.1665 1.4031
H -2.7874 -2.8147 -0.1345
H -0.3909 1.0588 -1.6346
C 2.1615 1.2120 -0.9658
H -0.7349 -1.4115 -0.8250
H 1.5392 -1.2138 -0.3460
C -0.3390 1.2916 -0.5675
H 1.2154 1.4604 0.9042
H -1.3735 0.7169 1.2430
H -2.2941 0.3469 -0.2211
C 1.0462 0.9072 -0.0218
H -0.5472 2.3541 -0.4508
C -2.7511 -2.4691 0.8973

**C=C[C@H]1CC[C@@H](SC)C1, C8H14S**

Vibrational wavenumbers, cm⁻¹: 33, 67, 88, 98, 163, 175, 262, 298, 336, 360, 435, 507, 594, 676, 740, 773, 820, 880, 933, 934, 956, 964, 976, 985, 998, 1021, 1032, 1087, 1090, 1156, 1183, 1222, 1253, 1275, 1288, 1296, 1323, 1334, 1340, 1341, 1358, 1367, 1467, 1476, 1490, 1492, 1494, 1515, 1693, 3026, 3028, 3038, 3042, 3046, 3059, 3098, 3104, 3118, 3127, 3129, 3144, 3144, 3234
Zero-point energy: 532 kJ/mol
Entropy at 298.15 K (vibrations below 60 cm^-1 counted as 60): 425.2 J/(mol K)
Rotational constants (GHz): 2.952, 0.693, 0.594

23
C=C[C@H]1CC[C@@H](SC)C1
H 1.0482 -3.0686 -1.9869
H -0.6171 -0.4799 1.2606
H -0.8251 2.1657 -1.4938
C -0.4749 -2.3155 -0.7424
H 1.0653 1.5460 -0.2589
C -0.1319 -0.8655 -0.8116
S -0.0811 2.3595 1.6522
H -1.3312 0.0173 -2.4181
C 0.1762 -0.2330 0.5494
H 0.7404 -0.7387 -1.4594
H 1.5206 2.7821 3.3361
C 1.4916 2.1003 2.4898
C -1.2837 0.0142 -1.3307
H -1.3351 -2.5675 -0.1280
H 1.1261 -0.5663 0.9653
H -1.9306 1.7622 -0.1953
C -1.0470 1.4187 -0.7345
H 2.3207 2.3308 1.8230
H -0.1094 -4.3222 -1.2767
C 0.1359 1.2610 0.2406
H 1.5831 1.0800 2.8551
H -2.2293 -0.3930 -0.9686
C 0.1882 -3.2876 -1.3672

**C=C[C@H]1CC[C@H]([SiH3])C1, C7H14Si**

Vibrational wavenumbers, cm⁻¹: 47, 110, 130, 147, 178, 257, 300, 368, 468, 484, 612, 637, 662, 730, 790, 820, 849, 916, 932, 940, 949, 954, 963, 965, 988, 1018, 1028, 1039, 1080, 1116, 1166, 1190, 1205, 1272, 1280, 1296, 1315, 1328, 1340, 1359, 1391, 1455, 1491, 1498, 1519, 1690, 2232, 2240, 2241, 3023, 3039, 3042, 3043, 3061, 3090, 3092, 3110, 3132, 3152, 3237
Zero-point energy: 497 kJ/mol
Entropy at 298.15 K (vibrations below 60 cm^-1 counted as 60): 395.4 J/(mol K)
Rotational constants (GHz): 3.293, 0.991, 0.963

22
C=C[C@H]1CC[C@H]([SiH3])C1
H -0.7413 -1.0334 1.7288
C 0.6503 0.5820 1.1576
H -2.5803 -1.1979 -2.4248
H -0.8507 1.2643 -1.7001
H 0.7030 1.1745 2.0742
H -3.1722 -1.9747 -0.2318
H 2.7362 0.0496 -0.6668
H -0.0119 2.3556 0.1623
C -0.8081 -0.5350 -0.4139
H 3.4836 -1.3112 0.3268
C 1.7864 -0.3998 1.1695
H 1.8192 -1.0488 2.0398
H -1.4950 0.5202 1.3675
C -0.6932 -0.1630 1.0740
C 0.5874 1.4776 -0.0800
H 1.5653 1.8355 -0.3977
Si -2.5537 -0.8628 -0.9851
C -0.1297 0.6440 -1.1645
C 2.7135 -0.5601 0.2260
H -0.2137 -1.4368 -0.5797
H 0.5688 0.2625 -1.9077
H -3.3637 0.3577 -0.7744

**C=C[C@H]1CC[C@@H]([SiH3])C1, C7H14Si**

Vibrational wavenumbers, cm⁻¹: 32, 79, 102, 142, 177, 254, 289, 342, 411, 490, 569, 636, 653, 682, 754, 825, 886, 920, 932, 946, 960, 962, 966, 971, 986, 1020, 1031, 1064, 1080, 1150, 1161, 1221, 1246, 1266, 1282, 1301, 1319, 1328, 1333, 1344, 1370, 1467, 1489, 1496, 1515, 1693, 2235, 2241, 2242, 3008, 3024, 3030, 3037, 3049, 3090, 3098, 3110, 3128, 3144, 3235
Zero-point energy: 495 kJ/mol
Entropy at 298.15 K (vibrations below 60 cm^-1 counted as 60): 403.3 J/(mol K)
Rotational constants (GHz): 4.112, 0.832, 0.741

22
C=C[C@H]1CC[C@@H]([SiH3])C1
H -0.7042 -2.3400 0.2576
H 0.0773 1.6013 -3.0412
H 0.5543 -0.7132 1.5647
H -0.5135 -0.5761 3.7233
C -1.3847 -0.1644 3.2304
Si 1.3831 1.2906 -2.4188
H 2.0664 -0.0026 -0.4651
C 1.0953 0.2204 -0.9164
C -1.4070 0.0133 1.9100
H 2.2229 0.5913 -3.4144
H 1.0991 -1.9384 -1.2569
H 0.7565 1.6112 0.7600
C -0.2841 -0.3148 0.9849
H -0.6427 1.3787 -0.2885
H -0.1101 -1.1074 -2.2088
C 0.2196 0.8753 0.1624
H -2.2318 0.0932 3.8493
H -1.6612 -1.0656 -0.4804
H -2.2975 0.4271 1.4446
C 0.3791 -1.1220 -1.2333
H 2.0470 2.5593 -2.0509
C -0.6640 -1.3170 -0.1127

**C=C[C@H]1CC[C@H](c2ccc(C)cc2)C1, C14H18**

Vibrational wavenumbers, cm⁻¹: 18, 24, 34, 81, 91, 155, 187, 207, 259, 294, 330, 356, 381, 413, 454, 517, 539, 563, 618, 655, 671, 723, 746, 815, 833, 846, 851, 888, 928, 931, 945, 958, 972, 982, 991, 1007, 1018, 1021, 1039, 1064, 1095, 1107, 1124, 1134, 1156, 1203, 1227, 1232, 1245, 1259, 1284, 1302, 1305, 1313, 1323, 1333, 1337, 1343, 1368, 1382, 1417, 1446, 1467, 1490, 1497, 1497, 1502, 1510, 1555, 1622, 1666, 1693, 3016, 3029, 3038, 3040, 3045, 3056, 3098, 3104, 3104, 3107, 3126, 3126, 3143, 3158, 3163, 3176, 3180, 3234
Zero-point energy: 740 kJ/mol
Entropy at 298.15 K (vibrations below 60 cm^-1 counted as 60): 485.0 J/(mol K)
Rotational constants (GHz): 1.783, 0.309, 0.286

32
C=C[C@H]1CC[C@H](c2ccc(C)cc2)C1
H 1.9095 -0.6781 -0.9731
H -1.2621 0.4026 0.7361
H -0.1588 1.3062 -1.3169
C -2.6141 0.3702 -4.0350
H -2.8344 0.6417 -5.0571
H 1.5582 1.1201 5.3750
C -0.3393 0.4470 1.3023
H -0.6286 -0.1507 -4.4299
H -0.6316 -1.9698 -0.0256
H -1.2994 1.2664 3.0311
H 0.9484 2.6454 4.7456
H -1.8789 -0.3499 -1.6327
C -0.5022 -1.9014 -2.1705
C 0.8667 -0.5455 -0.6816
H 0.8564 0.5781 -2.5487
H -0.1806 1.3894 5.2368
C 0.1452 -1.9108 -0.7906
H 0.2464 -2.0845 -2.9468
C -0.3624 0.9357 2.6008
H 2.9501 -0.2549 1.0517
H -3.4125 0.4677 -3.3106
C 1.9904 0.5677 2.7844
C -1.4075 -0.0670 -3.6766
C 0.1634 0.3541 -1.7353
C 2.0138 0.0799 1.4806
C 0.8037 1.0064 3.3647
C 0.7808 1.5677 4.7583
H -1.2931 -2.6416 -2.2853
H 0.8253 -2.7464 -0.6305
H 2.9088 0.6069 3.3563
C -1.0137 -0.4630 -2.2939
C 0.8518 0.0108 0.7171